Computed bonds broken and formed (gas phase, 298.15 K, bond dissociation enthalpies in kJ/mol, ±2 kJ/mol):

COC(=N)CCC(C)=O + Br (hydrogen bromide) → CC(=O)Br + CCC(=N)OC: ΔH 3 kJ/mol
  broken: C-C in COC(=N)CCC(C)=O 351, Br-H in Br (hydrogen bromide) 365
  formed: C-Br in CC(=O)Br 290, C-H in CCC(=N)OC 423